Enthalpies of homolysis, calculated (gas phase, 298.15 K, ±2 kJ/mol)

C#CCCOCOCCC#C:

bond: radicals formed | enthalpy of homolysis (kJ/mol)
- C-H: [C]#CCCOCOCCC#C + hydrogen atom, [H] | 559
- C-C: [C]#C + C#CCCOCOC[CH2] | 525
- C-H: C#CCCO[CH]OCCC#C + hydrogen atom, [H] | 407
- C-H: C#CC[CH]OCOCCC#C + hydrogen atom, [H] | 406
- C-H: C#C[CH]COCOCCC#C + hydrogen atom, [H] | 377
- C-O: C#CCC[O] + C#CCCO[CH2] | 371
- C-O: C#CC[CH2] + C#CCCOC[O] | 360
- C-C: C#C[CH2] + C#CCCOCO[CH2] | 320

C#CCCOCOCN:

- C-H: [C]#CCCOCOCN + hydrogen atom, [H] | 558
- C-C: [C]#C + [CH2]COCOCN | 524
- N-H: C#CCCOCOC[NH] + hydrogen atom, [H] | 432
- C-H: C#CCCOCO[CH]N + hydrogen atom, [H] | 405
- C-H: C#CC[CH]OCOCN + hydrogen atom, [H] | 404
- C-H: C#CCCO[CH]OCN + hydrogen atom, [H] | 403
- C-H: C#C[CH]COCOCN + hydrogen atom, [H] | 378
- C-N: C#CCCOCO[CH2] + amino radical, [NH2] | 371
- C-O: C#CCCO[CH2] + NC[O] | 369
- C-O: C#CCC[O] + [CH2]OCN | 369
- C-O: C#CC[CH2] + NCOC[O] | 360
- C-O: C#CCCOC[O] + [CH2]N | 348
- C-C: C#C[CH2] + [CH2]OCOCN | 319

C#CCCOCOCS(C)(=O)=O:

- C-H: [C]#CCCOCOCS(C)(=O)=O + hydrogen atom, [H] | 558
- C-C: [C]#C + [CH2]COCOCS(C)(=O)=O | 522
- C-H: C#CCCOCOCS([CH2])(=O)=O + hydrogen atom, [H] | 438
- C-H: C#CCCO[CH]OCS(C)(=O)=O + hydrogen atom, [H] | 410
- C-H: C#CC[CH]OCOCS(C)(=O)=O + hydrogen atom, [H] | 405
- C-H: C#CCCOCO[CH]S(C)(=O)=O + hydrogen atom, [H] | 400
- C-H: C#C[CH]COCOCS(C)(=O)=O + hydrogen atom, [H] | 382
- C-O: C#CCCO[CH2] + CS(=O)(=O)C[O] | 380
- C-O: C#CCC[O] + [CH2]OCS(C)(=O)=O | 375
- C-O: C#CCCOC[O] + [CH2]S(C)(=O)=O | 358
- C-O: C#CC[CH2] + CS(=O)(=O)COC[O] | 355
- C-C: C#C[CH2] + [CH2]OCOCS(C)(=O)=O | 319
- C-S: C#CCCOCOC[S](=O)=O + methyl radical, [CH3] | 296
- C-S: C#CCCOCO[CH2] + C[S](=O)=O | 281

C#CCCOCOCc1ccncc1:

- C-H: [C]#CCCOCOCc1ccncc1 + hydrogen atom, [H] | 558
- C-C: [C]#C + [CH2]COCOCc1ccncc1 | 529
- C-H: C#CCCOCOCc1[c]cncc1 + hydrogen atom, [H] | 476
- C-H: C#CCCOCOCc1c[c]ncc1 + hydrogen atom, [H] | 451
- C-C: C#CCCOCO[CH2] + [c]1ccncc1 | 420
- C-H: C#CCCO[CH]OCc1ccncc1 + hydrogen atom, [H] | 412
- C-H: C#CC[CH]OCOCc1ccncc1 + hydrogen atom, [H] | 406
- C-H: C#C[CH]COCOCc1ccncc1 + hydrogen atom, [H] | 379
- C-O: C#CCC[O] + [CH2]OCc1ccncc1 | 377
- C-O: C#CCCO[CH2] + [O]Cc1ccncc1 | 376
- C-O: C#CC[CH2] + [O]COCc1ccncc1 | 364
- C-H: C#CCCOCO[CH]c1ccncc1 + hydrogen atom, [H] | 352
- C-C: C#C[CH2] + [CH2]OCOCc1ccncc1 | 324
- C-O: C#CCCOC[O] + [CH2]c1ccncc1 | 309